Computed proton affinities (gas phase, 298.15 K, machine-learned potential, ±0.5 kcal/mol)

**O=C(CBr)CC(O)S**

ion formed: atom, proton affinity (kcal/mol)
- OC(S)CC(=[OH+])CBr: O, 199.6

**ON1CCN(F)CC1**

- O[NH+]1CCN(F)CC1: N, 210.2
- ON1CC[NH+](F)CC1: N, 208.6